## Enthalpies of homolysis, computed (gas phase, 298.15 K, machine-learned potential, ±2 kJ/mol)

### NC1C=C1c1cccs1

bond	radicals formed	enthalpy of homolysis (kJ/mol)
C-H	NC1C=C1c1cc[c]s1 + hydrogen atom ([H])	490
C-C	NC1[C]=C1 + [c]1cccs1	487
C-H	NC1C=C1c1[c]ccs1 + hydrogen atom ([H])	487
C-H	NC1C=C1c1c[c]cs1 + hydrogen atom ([H])	484
C-H	NC1[C]=C1c1cccs1 + hydrogen atom ([H])	435
C-H	N[C]1C=C1c1cccs1 + hydrogen atom ([H])	403
N-H	[NH]C1C=C1c1cccs1 + hydrogen atom ([H])	399
C-N	amino radical ([NH2]) + [CH]1C=C1c1cccs1	366

### CC(=O)c1c(C)cccc1C#Cc1ccccc1

bond	radicals formed	enthalpy of homolysis (kJ/mol)
C-C	[C]#Cc1cccc(C)c1C(C)=O + phenyl radical ([c]1ccccc1)	579
C-C	CC(=O)c1[c]cccc1C + [C]#Cc1ccccc1	564
C-H	CC(=O)c1c(C#Cc2ccccc2)[c]ccc1C + hydrogen atom ([H])	477
C-H	CC(=O)c1c(C)cccc1C#Cc1[c]cccc1 + hydrogen atom ([H])	476
C-H	CC(=O)c1c(C)cccc1C#Cc1cc[c]cc1 + hydrogen atom ([H])	473
C-H	CC(=O)c1c(C)c[c]cc1C#Cc1ccccc1 + hydrogen atom ([H])	472
C-H	CC(=O)c1c(C)cccc1C#Cc1c[c]ccc1 + hydrogen atom ([H])	472
C-H	CC(=O)c1c(C)[c]ccc1C#Cc1ccccc1 + hydrogen atom ([H])	472
C-C	CC(=O)c1[c]cccc1C#Cc1ccccc1 + methyl radical ([CH3])	426
C-C	acetyl radical (C[C]=O) + Cc1[c]c(C#Cc2ccccc2)ccc1	399
C-H	[CH2]C(=O)c1c(C)cccc1C#Cc1ccccc1 + hydrogen atom ([H])	398
C-H	[CH2]c1cccc(C#Cc2ccccc2)c1C(C)=O + hydrogen atom ([H])	378
C-C	methyl radical ([CH3]) + Cc1cccc(C#Cc2ccccc2)c1[C]=O	346

### CCCC(C)NC(C)=O

bond	radicals formed	enthalpy of homolysis (kJ/mol)
N-H	CCCC(C)[N]C(C)=O + hydrogen atom ([H])	447
C-H	[CH2]C(CCC)NC(C)=O + hydrogen atom ([H])	426
C-H	[CH2]CCC(C)NC(C)=O + hydrogen atom ([H])	425
C-H	CC[CH]C(C)NC(C)=O + hydrogen atom ([H])	416
C-H	[CH2]C(=O)NC(C)CCC + hydrogen atom ([H])	413
C-H	C[CH]CC(C)NC(C)=O + hydrogen atom ([H])	411
C-N	CCCC(C)[NH] + acetyl radical (C[C]=O)	407
C-N	C[CH]CCC + CC([NH])=O	401
C-H	CCC[C](C)NC(C)=O + hydrogen atom ([H])	395
C-C	methyl radical ([CH3]) + [CH2]CC(C)NC(C)=O	373
C-C	ethyl radical ([CH2]C) + [CH2]C(C)NC(C)=O	372
C-C	CCCC(C)N[C]=O + methyl radical ([CH3])	367
C-C	CCC[CH]NC(C)=O + methyl radical ([CH3])	352
C-C	[CH2]CC + C[CH]NC(C)=O	348

### C#Cc1ncccc1Br

bond	radicals formed	enthalpy of homolysis (kJ/mol)
C-H	[C]#Cc1ncccc1Br + hydrogen atom ([H])	560
C-C	[C]#C + Brc1[c]nccc1	557
C-H	C#Cc1ncc[c]c1Br + hydrogen atom ([H])	475
C-H	C#Cc1nc[c]cc1Br + hydrogen atom ([H])	475
C-H	C#Cc1n[c]ccc1Br + hydrogen atom ([H])	452
C-Br	C#Cc1[c]cccn1 + bromine atom ([Br])	340